**Bonds broken and formed (calculated, isolated molecules, 298.15 K, bond dissociation enthalpies in kcal/mol, from a machine-learned potential, ±0.5 kcal/mol)**

C#CCC(O)C=C + N -> C#CCC(O)C=CN + [H][H]: ΔH 10.5 kcal/mol
  broken: C-H in C#CCC(O)C=C 111.5, N-H in N 107.2
  formed: C-N in C#CCC(O)C=CN 104.1, H-H in [H][H] 104.1

CC(=O)c1cccnn1 + BrBr -> Br + CC(=O)c1ccc(Br)nn1: ΔH -9.7 kcal/mol
  broken: H-C in CC(=O)c1cccnn1 109.3, Br-Br in BrBr 46.0
  formed: H-Br in Br 87.2, C-Br in CC(=O)c1ccc(Br)nn1 77.8